# Geometry and vibrations (calculated, isolated molecules, Å, at the energy minimum)

## CP(C)CC[C@@H](Br)CCl, C6H13BrClP

22
C6H13BrClP
C -1.374 0.555 -1.882
P -1.005 -0.879 -0.794
C -0.775 -2.174 -2.073
C 0.778 -0.537 -0.447
C 0.997 0.595 0.553
C 0.410 0.335 1.926
Br 1.367 -1.142 2.792
C 0.520 1.510 2.872
Cl -0.517 2.854 2.301
H -1.394 1.472 -1.295
H -2.361 0.426 -2.326
H -0.636 0.657 -2.680
H -0.398 -3.082 -1.605
H -1.734 -2.407 -2.534
H -0.077 -1.857 -2.849
H 1.284 -0.298 -1.387
H 1.219 -1.459 -0.065
H 2.065 0.795 0.664
H 0.539 1.514 0.179
H -0.620 -0.009 1.863
H 1.539 1.884 2.922
H 0.174 1.249 3.866

Frequencies (harmonic, cm-1): 25, 30, 77, 114, 140, 168, 193, 209, 227, 247, 260, 299, 316, 357, 500, 618, 656, 704, 732, 748, 786, 825, 862, 873, 926, 961, 972, 1021, 1066, 1125, 1158, 1165, 1211, 1271, 1299, 1316, 1326, 1334, 1345, 1409, 1458, 1467, 1471, 1476, 1481, 1488, 1491, 3020, 3024, 3025, 3035, 3075, 3087, 3096, 3111, 3112, 3117, 3125, 3128, 3170
Zero-point energy: 474.5 kJ/mol
Entropy at 298.15 K (vibrations below 60 cm^-1 counted as 60): 473.3 J/(mol K)
Rotational constants (GHz): 0.807, 0.511, 0.334

## CP(C)CC[C@@H](F)Br, C5H11BrFP

19
C5H11BrFP
C -1.043 0.506 2.394
P -0.461 -0.790 1.230
C -1.968 -0.938 0.190
C 0.555 0.286 0.125
C 1.137 -0.488 -1.050
C 2.070 0.335 -1.898
F 2.657 -0.452 -2.845
Br 1.131 1.772 -2.818
H -1.799 0.084 3.055
H -1.470 1.361 1.868
H -0.210 0.845 3.009
H -1.772 -1.582 -0.667
H -2.310 0.035 -0.166
H -2.763 -1.401 0.774
H 1.366 0.696 0.734
H -0.047 1.126 -0.230
H 0.351 -0.884 -1.694
H 1.722 -1.336 -0.685
H 2.853 0.826 -1.327

Frequencies (harmonic, cm-1): 28, 53, 96, 135, 190, 196, 214, 234, 272, 286, 318, 383, 486, 618, 683, 728, 748, 756, 828, 875, 901, 965, 989, 1063, 1066, 1092, 1167, 1224, 1276, 1317, 1325, 1333, 1342, 1402, 1462, 1468, 1473, 1477, 1482, 1490, 3020, 3024, 3026, 3041, 3073, 3097, 3113, 3113, 3121, 3127, 3127
Zero-point energy: 402.7 kJ/mol
Entropy at 298.15 K (vibrations below 60 cm^-1 counted as 60): 440.6 J/(mol K)
Rotational constants (GHz): 2.034, 0.460, 0.421